Enthalpies of homolysis of C=COC(Cl)C=CCl, calculated (gas phase, 298.15 K, ±0.5 kcal/mol)

| bond | radicals formed | enthalpy of homolysis (kcal/mol) |
| --- | --- | --- |
| C-H | [CH]=COC(Cl)C=CCl + hydrogen atom ([H]) | 113.1 |
| C-H | C=COC(Cl)[C]=CCl + hydrogen atom ([H]) | 113.0 |
| C-H | C=[C]OC(Cl)C=CCl + hydrogen atom ([H]) | 110.5 |
| C-H | C=COC(Cl)C=[C]Cl + hydrogen atom ([H]) | 109.4 |
| C-O | vinyl radical ([CH]=C) + [O]C(Cl)C=CCl | 100.6 |
| C-C | C=CO[CH]Cl + [CH]=CCl | 100.2 |
| C-Cl | [CH]=CC(Cl)OC=C + chlorine atom ([Cl]) | 95.0 |
| C-H | C=CO[C](Cl)C=CCl + hydrogen atom ([H]) | 84.8 |
| C-Cl | C=CO[CH]C=CCl + chlorine atom ([Cl]) | 67.1 |
| C-O | C=C[O] + Cl[CH]C=CCl | 49.8 |